Calculated electron affinities of radicals (gas phase, 298.15 K, from a machine-learned potential, ±1.9 kJ/mol)

radical: anion | electron affinity (kJ/mol)
[NH]C(=O)C1CCCCS1: [NH-]C(=O)C1CCCCS1 | 286.4
NC(=O)[C]1CCCCS1: NC(=O)[C-]1CCCCS1 | 152.1
[NH]C(=O)C1CCCCc2c(S)nnnc2C1: [NH-]C(=O)C1CCCCc2c(S)nnnc2C1 | 323.2
NC(=O)[C]1CCCCc2c(S)nnnc2C1: NC(=O)[C-]1CCCCc2c(S)nnnc2C1 | 179.5
NC(=O)C1CCCCc2c([S])nnnc2C1: NC(=O)C1CCCCc2c([S-])nnnc2C1 | 352.2
[NH]C(=O)C1CCCN1: [NH-]C(=O)C1CCCN1 | 292.9
NC(=O)[C]1CCCN1: NC(=O)[C-]1CCCN1 | 72.8
NC(=O)C1CCC[N]1: NC(=O)C1CCC[N-]1 | 126.0
[NH]C(=O)C1CCCNC1S(N)(=O)=O: [NH-]C(=O)C1CCCNC1S(N)(=O)=O | 360.7
NC(=O)[C]1CCCNC1S(N)(=O)=O: NC(=O)[C-]1CCCNC1S(N)(=O)=O | 239.8
NC(=O)C1CCCN[C]1S(N)(=O)=O: NC(=O)C1CCCN[C-]1S(N)(=O)=O | 157.4
[NH]S(=O)(=O)C1NCCCC1C(N)=O: [NH-]S(=O)(=O)C1NCCCC1C(N)=O | 353.1
[NH]C(=O)C1CCCS1: [NH-]C(=O)C1CCCS1 | 285.1
NC(=O)[C]1CCCS1: NC(=O)[C-]1CCCS1 | 126.4
[NH]C(=O)C1CCc2nc(CCO)cnc21: [NH-]C(=O)C1CCc2nc(CCO)cnc21 | 312.9
NC(=O)[C]1CCc2nc(CCO)cnc21: NC(=O)[C-]1CCc2nc(CCO)cnc21 | 226.3
NC(=O)C1CCc2nc(CC[O])cnc21: NC(=O)C1CCc2nc(CC[O-])cnc21 | 239.0
[NH]C(=O)C1CNCN1: [NH-]C(=O)C1CNCN1 | 307.9
NC(=O)[C]1CNCN1: NC(=O)[C-]1CNCN1 | 98.7
NC(=O)C1C[N]CN1: NC(=O)C1C[N-]CN1 | 119.6
NC(=O)C1CNC[N]1: NC(=O)C1CNC[N-]1 | 145.1
[NH]C(=O)C1CNNC1: [NH-]C(=O)C1CNNC1 | 303.4
NC(=O)[C]1CNNC1: NC(=O)[C-]1CNNC1 | 151.0
NC(=O)C1C[N]NC1: NC(=O)C1C[N-]NC1 | 44.0
[NH]C(=O)C1CNOC1: [NH-]C(=O)C1CNOC1 | 303.8
NC(=O)[C]1CNOC1: NC(=O)[C-]1CNOC1 | 173.2